Conformers (calculated, gas phase, atoms numbered as in the SMILES, hydrogens last, ±0.1 kcal/mol)

**C=C(C)COC(=N)C[N+](=O)[O-]**

conformer,shape,relative energy (kcal/mol)
1,C1-C2-C4-O5 123°; C2-C4-O5-C6 179°; C4-O5-C6-N7 -2°; O5-C6-C8-N9 158°; C6-C8-N9-O10 -112°; hydrogen bond N7-H···O11 2.22 Å,0.00
2,C1-C2-C4-O5 125°; C2-C4-O5-C6 176°; C4-O5-C6-N7 2°; O5-C6-C8-N9 -158°; C6-C8-N9-O10 111°; hydrogen bond N7-H···O11 2.23 Å,0.05
3,C1-C2-C4-O5 1°; C2-C4-O5-C6 179°; C4-O5-C6-N7 2°; O5-C6-C8-N9 -160°; C6-C8-N9-O10 -66°; hydrogen bond N7-H···O10 2.22 Å,0.27
4,C1-C2-C4-O5 -124°; C2-C4-O5-C6 -173°; C4-O5-C6-N7 -4°; O5-C6-C8-N9 -53°; C6-C8-N9-O10 123°,0.66

**C=CCC(=N)OCB(O)O**

conformer,shape,relative energy (kcal/mol)
1,C1-C2-C3-C4 122°; C2-C3-C4-N5 -113°; C3-C4-O6-C7 -175°; C4-O6-C7-B8 -68°; O6-C7-B8-O9 -25°,0.00
2,C1-C2-C3-C4 -120°; C2-C3-C4-N5 113°; C3-C4-O6-C7 177°; C4-O6-C7-B8 64°; O6-C7-B8-O9 -152°,1.95
3,C1-C2-C3-C4 119°; C2-C3-C4-N5 -120°; C3-C4-O6-C7 -179°; C4-O6-C7-B8 180°; O6-C7-B8-O9 4°,6.83
4,C1-C2-C3-C4 -119°; C2-C3-C4-N5 -102°; C3-C4-O6-C7 -178°; C4-O6-C7-B8 177°; O6-C7-B8-O9 176°,7.19

**C=CCC(=N)OCC#N**

conformer,shape,relative energy (kcal/mol)
1,C1-C2-C3-C4 110°; C2-C3-C4-N5 -16°; C3-C4-O6-C7 177°; C4-O6-C7-C8 -179°,0.00
2,C1-C2-C3-C4 112°; C2-C3-C4-N5 -14°; C3-C4-O6-C7 -179°; C4-O6-C7-C8 77°,0.03
3,C1-C2-C3-C4 120°; C2-C3-C4-N5 -109°; C3-C4-O6-C7 -176°; C4-O6-C7-C8 76°,1.12
4,C1-C2-C3-C4 114°; C2-C3-C4-N5 101°; C3-C4-O6-C7 177°; C4-O6-C7-C8 -179°,1.47

**C=CCC(=N)OC[C@H]1CO1**

conformer,shape,relative energy (kcal/mol)
1,C1-C2-C3-C4 -112°; C2-C3-C4-N5 18°; C3-C4-O6-C7 -177°; C4-O6-C7-C8 -86°; O6-C7-C8-C9 105°,0.00
2,C1-C2-C3-C4 112°; C2-C3-C4-N5 -16°; C3-C4-O6-C7 176°; C4-O6-C7-C8 79°; O6-C7-C8-C9 83°,0.06
3,C1-C2-C3-C4 -111°; C2-C3-C4-N5 17°; C3-C4-O6-C7 -177°; C4-O6-C7-C8 178°; O6-C7-C8-C9 96°,0.18
4,C1-C2-C3-C4 113°; C2-C3-C4-N5 -19°; C3-C4-O6-C7 175°; C4-O6-C7-C8 -177°; O6-C7-C8-C9 -19°,0.32
5,C1-C2-C3-C4 -117°; C2-C3-C4-N5 -101°; C3-C4-O6-C7 -177°; C4-O6-C7-C8 -179°; O6-C7-C8-C9 -152°,1.22